Calculated positions (Å), a relaxed molecule. Atoms in the order of the SMILES, hydrogens last

C=C[C@@H](O/C=C\C=O)N(C)C:

atom x y z
C1 1.271 2.181 -1.664
C2 0.292 1.421 -1.181
C3 0.524 0.380 -0.129
O4 -0.520 0.554 0.830
C5 -0.395 -0.201 1.941
C6 -1.290 -0.161 2.941
C7 -2.479 0.681 2.918
O8 -3.293 0.714 3.821
N9 0.525 -0.992 -0.587
C10 -0.646 -1.344 -1.377
C11 1.754 -1.331 -1.282
H12 1.093 2.899 -2.450
H13 2.280 2.110 -1.276
H14 -0.717 1.504 -1.563
H15 1.492 0.555 0.351
H16 0.472 -0.849 1.971
H17 -1.129 -0.784 3.808
H18 -2.613 1.306 2.022
H19 -0.629 -0.903 -2.381
H20 -1.547 -1.018 -0.861
H21 -0.683 -2.427 -1.482
H22 1.757 -2.400 -1.488
H23 2.611 -1.101 -0.650
H24 1.869 -0.794 -2.233

Double bonds: C1=C2, C5=C6, C7=O8

Angles: C1–C2–C3 123°, C2–C3–O4 106°, C2–C3–N9 116°, O4–C3–N9 109°, C3–O4–C5 115°, O4–C5–C6 122°, C5–C6–C7 123°, C6–C7–O8 123°, C3–N9–C10 114°, C3–N9–C11 112°, C10–N9–C11 111°

C3 [C@@H]: H15, O4, N9 clockwise seen from C2
C5=C6 Z: O4 and C7 on the same side